Conformers of O=C1CCC[C@@H]1Oc1ccccc1, calculated (gas phase, atoms numbered as in the SMILES, hydrogens last, ±0.004 eV)

conformer: shape, relative energy (eV)
1: C5-C6-O7-C8 165°; C6-O7-C8-C9 14°, 0.000
2: C5-C6-O7-C8 152°; C6-O7-C8-C9 -160°, 0.014
3: C5-C6-O7-C8 -54°; C6-O7-C8-C9 96°, 0.115